**Computed heats of reaction (isolated molecules, 298.15 K, ±0.8 kcal/mol)**

{"reaction": "C(=Cc1cccc(C2CC2)c1)CC1CC1 + hydrogen bromide, Br = BrC(Cc1cccc(C2CC2)c1)CC1CC1", "type": "addition of hydrogen bromide to the C=C bond", "delta_h_kcal_per_mol": -15.6, "delta_g_kcal_per_mol": -4.2, "log10_k": 3.1}